**Calculated bond lengths and angles (isolated molecules, atoms numbered as in the SMILES, hydrogens last)**

**O=C(CCO)n1nncc1C#Cc1nccnc1O**

bond	length (Å)
O1=C2	1.204
C2-C3	1.499
C3-C4	1.532
C4-O5	1.411
C2-N6	1.419
N6:N7	1.362
N7:N8	1.289
N8:C9	1.364
C9:C10	1.372
C10-C11	1.406
C11#C12	1.210
C12-C13	1.423
C13:N14	1.333
N14:C15	1.331
C15:C16	1.389
C16:N17	1.333
N17:C18	1.322
C18-O19	1.332
C10:N6	1.374
C18:C13	1.416
C3-H20	1.088
C3-H21	1.086
C4-H22	1.092
C4-H23	1.088
O5-H24	0.961
C9-H25	1.074
C15-H26	1.080
C16-H27	1.082
O19-H28	0.970

angle	value (degrees)
O1-C2-C3	124.2
O1-C2-N6	119.8
C3-C2-N6	116.0
C2-C3-C4	110.0
C3-C4-O5	112.7
C2-N6-N7	121.1
C2-N6-C10	128.9
N7-N6-C10	109.9
N6-N7-N8	107.9
N7-N8-C9	109.4
N8-C9-C10	109.1
C9-C10-C11	131.8
C9-C10-N6	103.7
C11-C10-N6	124.5

**N[C@]1(N(C/N=C(/c2cncnc2)C(F)(F)F)B(O)O)CCCNC1**

bond	length (Å)
N1-C2	1.475
C2-N3	1.466
N3-C4	1.437
C4-N5	1.473
N5=C6	1.269
C6-C7	1.481
C7:C8	1.393
C8:N9	1.330
N9:C10	1.335
C10:N11	1.331
N11:C12	1.333
C6-C13	1.532
C13-F14	1.332
C13-F15	1.336
C13-F16	1.334
N3-B17	1.441
B17-O18	1.363
B17-O19	1.373
C2-C20	1.536
C20-C21	1.526
C21-C22	1.524
C22-N23	1.458
N23-C24	1.453
C24-C2	1.543
C12:C7	1.392
N1-H25	1.015
N1-H26	1.012
C4-H27	1.088
C4-H28	1.086
C8-H29	1.082
C10-H30	1.082
C12-H31	1.082
O18-H32	0.972
O19-H33	0.958
C20-H34	1.093
C20-H35	1.089
C21-H36	1.091
C21-H37	1.094
C22-H38	1.089
C22-H39	1.094
N23-H40	1.012
C24-H41	1.093
C24-H42	1.090

angle	value (degrees)
N1-C2-N3	107.4
N1-C2-C20	108.6
N1-C2-C24	111.8
N3-C2-C20	109.8
N3-C2-C24	112.0
C20-C2-C24	107.2
C2-N3-C4	120.1
C2-N3-B17	120.4
C4-N3-B17	117.3
N3-C4-N5	109.8
C4-N5-C6	123.5
N5-C6-C7	118.4
N5-C6-C13	124.5
C7-C6-C13	117.1

**N[C@]1(N(C/N=C(\c2cncnc2)C(F)(F)F)B(O)O)CCCNC1**

bond	length (Å)
N1-C2	1.447
C2-N3	1.507
N3-C4	1.454
C4-N5	1.474
N5=C6	1.267
C6-C7	1.486
C7:C8	1.390
C8:N9	1.334
N9:C10	1.332
C10:N11	1.335
N11:C12	1.331
C6-C13	1.520
C13-F14	1.319
C13-F15	1.338
C13-F16	1.339
N3-B17	1.436
B17-O18	1.368
B17-O19	1.377
C2-C20	1.532
C20-C21	1.526
C21-C22	1.525
C22-N23	1.458
N23-C24	1.452
C24-C2	1.543
C12:C7	1.392
N1-H25	1.011
N1-H26	1.012
C4-H27	1.085
C4-H28	1.093
C8-H29	1.083
C10-H30	1.081
C12-H31	1.082
O18-H32	0.963
O19-H33	0.959
C20-H34	1.094
C20-H35	1.092
C21-H36	1.092
C21-H37	1.090
C22-H38	1.095
C22-H39	1.090
N23-H40	1.013
C24-H41	1.088
C24-H42	1.095

angle	value (degrees)
N1-C2-N3	112.2
N1-C2-C20	107.8
N1-C2-C24	108.2
N3-C2-C20	112.3
N3-C2-C24	108.6
C20-C2-C24	107.5
C2-N3-C4	119.3
C2-N3-B17	120.3
C4-N3-B17	117.5
N3-C4-N5	111.2
C4-N5-C6	118.1
N5-C6-C7	126.7
N5-C6-C13	117.6
C7-C6-C13	115.7

**N#C[C@H](CO)Cc1ccc(N)cc1**

bond	length (Å)
N1#C2	1.157
C2-C3	1.467
C3-C4	1.533
C4-O5	1.412
C3-C6	1.541
C6-C7	1.502
C7:C8	1.394
C8:C9	1.388
C9:C10	1.396
C10-N11	1.396
C10:C12	1.396
C12:C13	1.388
C13:C7	1.394
C3-H14	1.093
C4-H15	1.087
C4-H16	1.092
O5-H17	0.961
C6-H18	1.089
C6-H19	1.090
C8-H20	1.083
C9-H21	1.082
N11-H22	1.006
N11-H23	1.006
C12-H24	1.082
C13-H25	1.083

angle	value (degrees)
N1-C2-C3	176.7
C2-C3-C4	108.7
C2-C3-C6	110.1
C4-C3-C6	112.7
C3-C4-O5	112.3
C3-C6-C7	111.9
C6-C7-C8	121.2
C6-C7-C13	120.9
C8-C7-C13	117.9
C7-C8-C9	121.2
C8-C9-C10	120.5
C9-C10-N11	120.7
C9-C10-C12	118.6
N11-C10-C12	120.6

**O=C[C@H]1C[C@H](C2CC2)OC1=O**

bond	length (Å)
O1=C2	1.205
C2-C3	1.517
C3-C4	1.515
C4-C5	1.528
C5-C6	1.489
C6-C7	1.499
C7-C8	1.502
C5-O9	1.454
O9-C10	1.346
C10=O11	1.196
C10-C3	1.527
C8-C6	1.504
C2-H12	1.102
C3-H13	1.089
C4-H14	1.087
C4-H15	1.089
C5-H16	1.093
C6-H17	1.082
C7-H18	1.078
C7-H19	1.080
C8-H20	1.080
C8-H21	1.078

angle	value (degrees)
O1-C2-C3	123.4
C2-C3-C4	114.1
C2-C3-C10	107.4
C4-C3-C10	103.5
C3-C4-C5	102.7
C4-C5-C6	115.2
C4-C5-O9	104.9
C6-C5-O9	109.3
C5-C6-C7	119.1
C5-C6-C8	117.7
C7-C6-C8	60.0
C6-C7-C8	60.2
C7-C8-C6	59.8
C5-O9-C10	111.1

**O=C[C@H]1C[C@@H](C2CC2)OC1=O**

bond	length (Å)
O1=C2	1.205
C2-C3	1.511
C3-C4	1.515
C4-C5	1.527
C5-C6	1.489
C6-C7	1.504
C7-C8	1.502
C5-O9	1.452
O9-C10	1.346
C10=O11	1.197
C10-C3	1.525
C8-C6	1.499
C2-H12	1.100
C3-H13	1.095
C4-H14	1.090
C4-H15	1.086
C5-H16	1.094
C6-H17	1.082
C7-H18	1.078
C7-H19	1.081
C8-H20	1.078
C8-H21	1.080

angle	value (degrees)
O1-C2-C3	123.0
C2-C3-C4	116.2
C2-C3-C10	110.5
C4-C3-C10	103.6
C3-C4-C5	102.7
C4-C5-C6	115.0
C4-C5-O9	104.9
C6-C5-O9	109.5
C5-C6-C7	117.6
C5-C6-C8	119.4
C7-C6-C8	60.0
C6-C7-C8	59.8
C7-C8-C6	60.2
C5-O9-C10	110.9